Bonds broken and formed, computed (gas phase, 298.15 K, bond dissociation enthalpies in kJ/mol, ±2 kJ/mol)

COC(O)(C#N)CO + N (ammonia) -> CON + N#CC(O)CO: ΔH 191.7 kJ/mol
  broken: O-C in COC(O)(C#N)CO 342.2, N-H in N (ammonia) 448.6
  formed: O-N in CON 231.3, C-H in N#CC(O)CO 367.8